**Geometry and vibrations of C[Si](C)(C)c1ccc(N(CO)C(=O)c2ccno2)s1, C12H16N2O3SSi (computed, gas phase, Å, at the energy minimum)**

35
C[Si](C)(C)c1ccc(N(CO)C(=O)c2ccno2)s1 C12H16N2O3SSi
S 0.37 -1.25 -0.00
Si -2.73 -1.56 -0.42
H -4.16 0.41 -0.88
O 1.36 1.22 2.11
C 3.22 1.20 0.50
C 0.42 1.10 -1.03
C 2.44 1.82 1.60
H 1.47 3.79 3.97
C 1.24 0.16 -0.47
C 2.70 2.98 2.26
H -2.21 -3.15 -2.25
H -3.31 -0.77 1.85
H -3.41 -3.83 -1.14
C -3.17 -1.75 1.38
H 0.78 2.05 -1.40
H 3.50 3.67 2.07
H -3.77 -0.45 -2.38
C 3.52 -0.34 -1.29
H 4.45 1.20 -1.90
C -1.12 -0.61 -0.56
H 4.40 -0.71 -0.77
C -4.03 -0.58 -1.33
H -4.10 -2.31 1.49
N 0.87 2.00 3.15
C -2.49 -3.24 -1.20
H -4.99 -1.10 -1.28
H -1.74 1.25 -1.47
N 2.64 0.25 -0.28
O 4.38 1.55 0.33
C -0.93 0.66 -1.07
H -1.70 -3.80 -0.69
H 2.98 -1.16 -1.75
O 3.86 0.56 -2.30
C 1.66 3.04 3.22
H -2.39 -2.28 1.92

Harmonic vibrations (cm^-1): 9, 26, 29, 46, 63, 68, 80, 90, 128, 155, 156, 172, 172, 176, 187, 194, 214, 232, 250, 279, 314, 344, 375, 396, 477, 514, 526, 543, 581, 622, 637, 638, 666, 678, 679, 707, 707, 756, 772, 773, 775, 820, 837, 838, 864, 866, 869, 902, 915, 928, 939, 964, 1006, 1034, 1045, 1050, 1087, 1096, 1187, 1219, 1242, 1244, 1289, 1291, 1298, 1318, 1346, 1365, 1405, 1415, 1448, 1456, 1458, 1460, 1468, 1470, 1477, 1482, 1501, 1510, 1581, 1632, 1701, 3027, 3027, 3029, 3076, 3108, 3110, 3112, 3115, 3116, 3117, 3158, 3202, 3221, 3257, 3295, 3791
Zero-point energy: 702 kJ/mol
Entropy at 298.15 K (vibrations below 60 cm^-1 counted as 60): 636.1 J/(mol K)
Rotational constants (GHz): 0.511, 0.197, 0.160